## Conformers, computed (isolated molecules, atoms numbered as in the SMILES, hydrogens last, from a machine-learned potential, ±0.1 kcal/mol)

### N#C[C@@H]1COC(=O)[C@@H]1CCO

conformer: shape | relative energy (kcal/mol)
1: C6-C8-C9-C10 171°; C8-C9-C10-O11 59°; C9-C10-O11-H20 66° | 0.00
2: C6-C8-C9-C10 -180°; C8-C9-C10-O11 -53°; C9-C10-O11-H20 -174° | 0.74
3: C6-C8-C9-C10 -63°; C8-C9-C10-O11 50°; C9-C10-O11-H20 62° | 1.03
4: C6-C8-C9-C10 76°; C8-C9-C10-O11 61°; C9-C10-O11-H20 -173° | 1.20
5: C6-C8-C9-C10 69°; C8-C9-C10-O11 -84°; C9-C10-O11-H20 55°; hydrogen bond O11-H···O7 1.89 Å | 1.54

### N#C[C@@H]1COC(=O)[C@H]1CCO

1: C6-C8-C9-C10 74°; C8-C9-C10-O11 -44°; C9-C10-O11-H20 -57° | 0.00
2: C6-C8-C9-C10 179°; C8-C9-C10-O11 -72°; C9-C10-O11-H20 158° | 0.72
3: C6-C8-C9-C10 -67°; C8-C9-C10-O11 83°; C9-C10-O11-H20 -58°; hydrogen bond O11-H···O7 1.90 Å | 0.91
4: C6-C8-C9-C10 -75°; C8-C9-C10-O11 -61°; C9-C10-O11-H20 172° | 1.59
5: C6-C8-C9-C10 -79°; C8-C9-C10-O11 -60°; C9-C10-O11-H20 -71° | 1.98

### N#C[C@@H]1COC(=O)[C@@H]1c1ccc(N)cc1

1: C6-C8-C9-C10 160°; C11-C12-N13-H22 158° | 0.00
2: C6-C8-C9-C10 -35°; C11-C12-N13-H22 -156° | 0.70
3: C6-C8-C9-C10 143°; C11-C12-N13-H22 -26° | 0.70

### N#C[C@@H]1COC(=O)[C@@H]1c1ccccc1

1: C6-C8-C9-C10 -24° | 0.00
2: C6-C8-C9-C10 -38° | 0.59